Conformers of C[C@@H](C#COc1nnon1)C[C@@H]1CCCC[C@H]1/C=N/O (computed, gas phase, atoms numbered as in the SMILES, hydrogens last, ±0.4 kJ/mol)

conformer  shape                                                                                                                                                 energy above the lowest (kJ/mol)
1          C4-O5-C6-N7 179°; C1-C2-C11-C12 63°; C2-C11-C12-C13 -107°; C16-C17-C18-N19 111°; C18-N19-O20-H38 -179°; C11 on C12 equatorial; C18 on C17 equatorial  0.00
2          C4-O5-C6-N7 -180°; C1-C2-C11-C12 -177°; C2-C11-C12-C13 -58°; C16-C17-C18-N19 132°; C18-N19-O20-H38 180°; C11 on C12 axial; C18 on C17 axial           0.90
3          C4-O5-C6-N7 177°; C1-C2-C11-C12 -47°; C2-C11-C12-C13 -58°; C16-C17-C18-N19 135°; C18-N19-O20-H38 179°; C11 on C12 axial; C18 on C17 axial             4.30
4          C4-O5-C6-N7 3°; C1-C2-C11-C12 66°; C2-C11-C12-C13 -165°; C16-C17-C18-N19 134°; C18-N19-O20-H38 180°; C11 on C12 axial; C18 on C17 axial               9.56
5          C4-O5-C6-N7 2°; C1-C2-C11-C12 62°; C2-C11-C12-C13 -105°; C16-C17-C18-N19 -122°; C18-N19-O20-H38 -180°; C11 on C12 axial; C18 on C17 axial             15.57